Computed reaction thermochemistry (gas phase, 298.15 K, ±0.5 kcal/mol):

reaction	type	ΔH (kcal/mol)
CS(=O)(=O)CC=O + [H][H] (hydrogen) → CS(=O)(=O)CCO	reverse of the loss of hydrogen from the alcohol	-21.2
CCS(C)(=O)=O + CO (methanol) → CS(=O)(=O)CCO + C (methane)	reverse of the exchange of groups with methane	-6.6
CCS + CS(C)(=O)=O (dimethyl sulfone) → CS(=O)(=O)CCS + C (methane)	reverse of the exchange of groups with methane	-2.3
CS(=O)(=O)C(Cl)CS + Cl (hydrogen chloride) → CS(=O)(=O)CCS + ClCl (chlorine)	reverse of the chlorination of a saturated carbon	26.4